Bonds broken and formed, calculated (gas phase, 298.15 K, bond dissociation enthalpies in kcal/mol, ±0.5 kcal/mol):

O=C(O)C1CCCC(F)C1 + hydrogen peroxide, OO → water, O + O=C(O)C1CC(F)CCC1O: ΔH -67.4 kcal/mol
  broken: H-C in O=C(O)C1CCCC(F)C1 99.9, O-O in hydrogen peroxide, OO 50.1
  formed: H-O in water, O 118.6, C-O in O=C(O)C1CC(F)CCC1O 98.8

COCNc1cccc(C)c1 + chlorine, ClCl → COCNc1cccc(Cl)c1 + chloromethane, CCl: ΔH -19.9 kcal/mol
  broken: C-C in COCNc1cccc(C)c1 102.9, Cl-Cl in chlorine, ClCl 57.8
  formed: C-Cl in COCNc1cccc(Cl)c1 97.0, C-Cl in chloromethane, CCl 83.6

O=CCC(=O)OCCl + hydrogen peroxide, OO → O=CCC(=O)OC(O)Cl + water, O: ΔH -71.0 kcal/mol
  broken: C-H in O=CCC(=O)OCCl 99.0, O-O in hydrogen peroxide, OO 50.1
  formed: C-O in O=CCC(=O)OC(O)Cl 101.5, H-O in water, O 118.6

CNC(=O)OCC(N)=O + hydrogen, [H][H] → acetamide, CC(N)=O + CNC(=O)O: ΔH -19.2 kcal/mol
  broken: C-O in CNC(=O)OCC(N)=O 85.3, H-H in hydrogen, [H][H] 104.1
  formed: C-H in acetamide, CC(N)=O 98.5, O-H in CNC(=O)O 110.1

COC(N)NC(=O)c1ccccc1 + water, O → NC(O)NC(=O)c1ccccc1 + methanol, CO: ΔH 2.1 kcal/mol
  broken: C-O in COC(N)NC(=O)c1ccccc1 86.6, O-H in water, O 118.6
  formed: C-O in NC(O)NC(=O)c1ccccc1 98.4, O-H in methanol, CO 104.7